**Enthalpies of homolysis of C=CC(N=C=O)C(N)=O, computed (gas phase, 298.15 K, ±0.5 kcal/mol)**

{"bond": "C-C", "radicals_formed": "[CH]=C + NC(=O)[CH]N=C=O", "enthalpy_of_homolysis_kcal_per_mol": 86.5}
{"bond": "C-N", "radicals_formed": "C=C[CH]C(N)=O + [N]=C=O", "enthalpy_of_homolysis_kcal_per_mol": 73.7}
{"bond": "C-C", "radicals_formed": "C=C[CH]N=C=O + N[C]=O", "enthalpy_of_homolysis_kcal_per_mol": 67.8}
{"bond": "C-N", "radicals_formed": "C=CC([C]=O)N=C=O + [NH2]", "enthalpy_of_homolysis_kcal_per_mol": 100.5}
{"bond": "C-H", "radicals_formed": "[CH]=CC(N=C=O)C(N)=O + [H]", "enthalpy_of_homolysis_kcal_per_mol": 111.9}
{"bond": "C-H", "radicals_formed": "C=[C]C(N=C=O)C(N)=O + [H]", "enthalpy_of_homolysis_kcal_per_mol": 110.9}
{"bond": "C-H", "radicals_formed": "C=C[C](N=C=O)C(N)=O + [H]", "enthalpy_of_homolysis_kcal_per_mol": 75.5}
{"bond": "N-H", "radicals_formed": "C=CC(N=C=O)C([NH])=O + [H]", "enthalpy_of_homolysis_kcal_per_mol": 114.1}